# Conformers (calculated, gas phase, atoms numbered as in the SMILES, hydrogens last, ±0.1 kcal/mol)

## C=C(C)C(=C=O)CN(C)C

| conformer | shape | energy above the lowest (kcal/mol) |
| --- | --- | --- |
| 1 | C1-C2-C4-C5 -177°; C2-C4-C7-N8 -69°; C4-C7-N8-C9 173° | 0.00 |
| 2 | C1-C2-C4-C5 -175°; C2-C4-C7-N8 95°; C4-C7-N8-C9 -60° | 0.88 |
| 3 | C1-C2-C4-C5 178°; C2-C4-C7-N8 104°; C4-C7-N8-C9 -63° | 1.35 |
| 4 | C1-C2-C4-C5 30°; C2-C4-C7-N8 60°; C4-C7-N8-C9 66° | 1.51 |
| 5 | C1-C2-C4-C5 -32°; C2-C4-C7-N8 77°; C4-C7-N8-C9 -169° | 2.62 |

## C=C(C)C(=C=O)C[Si](C)(C)C

| conformer | shape | energy above the lowest (kcal/mol) |
| --- | --- | --- |
| 1 | C1-C2-C4-C5 -179°; C2-C4-C7-Si8 89°; C4-C7-Si8-C9 -177° | 0.00 |
| 2 | C1-C2-C4-C5 34°; C2-C4-C7-Si8 77°; C4-C7-Si8-C9 179° | 2.45 |

## C=C(C)C(=C=O)Cc1ccc(OC)cc1

| conformer | shape | energy above the lowest (kcal/mol) |
| --- | --- | --- |
| 1 | C1-C2-C4-C5 180°; C2-C4-C7-C8 -178°; C4-C7-C8-C9 -92°; C10-C11-O12-C13 1° | 0.00 |
| 2 | C1-C2-C4-C5 179°; C2-C4-C7-C8 69°; C4-C7-C8-C9 33°; C10-C11-O12-C13 0° | 0.49 |
| 3 | C1-C2-C4-C5 -176°; C2-C4-C7-C8 90°; C4-C7-C8-C9 -77°; C10-C11-O12-C13 179° | 2.05 |

## C=C(C)CC(=C=O)B(O)O

| conformer | shape | energy above the lowest (kcal/mol) |
| --- | --- | --- |
| 1 | C1-C2-C4-C5 118°; C2-C4-C5-C6 127°; C4-C5-B8-O9 8°; C5-B8-O9-H18 6°; C5-B8-O10-H19 -178° | 0.00 |
| 2 | C1-C2-C4-C5 119°; C2-C4-C5-C6 120°; C4-C5-B8-O9 -169°; C5-B8-O9-H18 5°; C5-B8-O10-H19 7° | 3.15 |
| 3 | C1-C2-C4-C5 112°; C2-C4-C5-C6 96°; C4-C5-B8-O9 175°; C5-B8-O9-H18 177°; C5-B8-O10-H19 179° | 4.46 |

## C=C(C)CC(=C=O)S(C)(=O)=O

| conformer | shape | energy above the lowest (kcal/mol) |
| --- | --- | --- |
| 1 | C1-C2-C4-C5 -113°; C2-C4-C5-C6 -110°; C4-C5-S8-C9 -82° | 0.00 |
| 2 | C1-C2-C4-C5 9°; C2-C4-C5-C6 -89°; C4-C5-S8-C9 -80° | 0.69 |
| 3 | C1-C2-C4-C5 116°; C2-C4-C5-C6 -58°; C4-C5-S8-C9 79° | 1.01 |
| 4 | C1-C2-C4-C5 -73°; C2-C4-C5-C6 118°; C4-C5-S8-C9 85° | 2.24 |

## C=C(C)CC(=C=O)[N+](=O)[O-]

| conformer | shape | energy above the lowest (kcal/mol) |
| --- | --- | --- |
| 1 | C1-C2-C4-C5 -104°; C2-C4-C5-C6 21°; C4-C5-N8-O9 1° | 0.00 |
| 2 | C1-C2-C4-C5 8°; C2-C4-C5-C6 -99°; C4-C5-N8-O9 4° | 0.01 |
| 3 | C1-C2-C4-C5 108°; C2-C4-C5-C6 99°; C4-C5-N8-O9 176° | 0.09 |